## Electron affinities of radicals, computed (gas phase, 298.15 K, ±2 kJ/mol)

| radical | anion | electron affinity (kJ/mol) |
| --- | --- | --- |
| [CH2]C(=O)c1nccc(SC)n1 | [CH2-]C(=O)c1nccc(SC)n1 | 201.0 |